**Bond dissociation enthalpies of CC(C)(C)c1cc2cccc(C=O)c2[nH]1 (computed, isolated molecules, 298.15 K, ±0.6 kcal/mol)**

bond	radicals formed	bond dissociation enthalpy (kcal/mol)
C-C	methyl radical ([CH3]) + C[C](C)c1cc2cccc(C=O)c2[nH]1	73.7
C-C	tert-butyl radical (C[C](C)C) + O=Cc1cccc2c[c][nH]c12	108.5
C-C	CC(C)(C)c1cc2ccc[c]c2[nH]1 + formyl radical ([CH]=O)	105.8
C-H	[CH2]C(C)(C)c1cc2cccc(C=O)c2[nH]1 + hydrogen atom ([H])	102.4
C-H	CC(C)(C)c1[c]c2cccc(C=O)c2[nH]1 + hydrogen atom ([H])	119.6
C-H	CC(C)(C)c1cc2[c]ccc(C=O)c2[nH]1 + hydrogen atom ([H])	112.8
C-H	CC(C)(C)c1cc2c[c]cc(C=O)c2[nH]1 + hydrogen atom ([H])	113.3
C-H	CC(C)(C)c1cc2cc[c]c(C=O)c2[nH]1 + hydrogen atom ([H])	113.7
C-H	CC(C)(C)c1cc2cccc([C]=O)c2[nH]1 + hydrogen atom ([H])	92.2
N-H	CC(C)(C)C1=Cc2cccc(C=O)c2[N]1 + hydrogen atom ([H])	97.0